Electron affinities of radicals, computed (gas phase, 298.15 K, ±0.5 kcal/mol):

radical,anion,electron affinity (kcal/mol)
CC[CH]C(=O)N(C)CC,CC[CH-]C(=O)N(C)CC,33.7
[CH2]C(=O)Oc1ccnc(C2CC2)c1,[CH2-]C(=O)Oc1ccnc(C2CC2)c1,56.4